# Calculated bond lengths and angles of NC(=O)C/C=C\S (isolated molecules, atoms numbered as in the SMILES, hydrogens last)

bond	length (Å)
N1-C2	1.356
C2=O3	1.219
C2-C4	1.517
C4-C5	1.504
C5=C6	1.338
C6-S7	1.750
N1-H8	1.003
N1-H9	1.001
C4-H10	1.090
C4-H11	1.089
C5-H12	1.082
C6-H13	1.082
S7-H14	1.344

angle	value (degrees)
N1-C2-O3	122.1
N1-C2-C4	115.8
O3-C2-C4	122.1
C2-C4-C5	111.4
C4-C5-C6	124.7
C5-C6-S7	127.7